# Proton affinities of CSc1ccc2nc(Cl)[nH]c2c1 (calculated, gas phase, 298.15 K, from a machine-learned potential, ±0.5 kcal/mol)

ion formed                  atom  proton affinity (kcal/mol)
CSc1ccc2[nH+]c(Cl)[nH]c2c1  N     223.7
C[SH+]c1ccc2nc(Cl)[nH]c2c1  S     202.9